## Enthalpies of isomers, calculated (gas phase, 298.15 K)

### C3H7ClN2 (±0.7 kJ/mol)

{"isomer": "N[C@H]1N[C@@H]1CCl", "delta_h_relative_to_the_lowest_isomer_listed_kj_per_mol": 0.0}
{"isomer": "N[C@H]1N[C@H]1CCl", "delta_h_relative_to_the_lowest_isomer_listed_kj_per_mol": 4.5}

### C14H18N2O3 (±1.2 kJ/mol)

{"isomer": "O=C(Cc1ccccc1)[C@H]1C[C@H]2OCN[C@H]2NCO1", "delta_h_relative_to_the_lowest_isomer_listed_kj_per_mol": 0.0}
{"isomer": "O=C(Cc1ccccc1)[C@H]1C[C@@H]2OCN[C@@H]2NCO1", "delta_h_relative_to_the_lowest_isomer_listed_kj_per_mol": 4.0}
{"isomer": "O=C(Cc1ccccc1)[C@H]1C[C@H]2OCN[C@@H]2NCO1", "delta_h_relative_to_the_lowest_isomer_listed_kj_per_mol": 5.0}
{"isomer": "O=C(Cc1ccccc1)[C@H]1C[C@@H]2OCN[C@H]2NCO1", "delta_h_relative_to_the_lowest_isomer_listed_kj_per_mol": 7.1}

### C16H20N4O (±4 kJ/mol)

{"isomer": "c1ncc2nc(CCC[C@]34CCC[C@H]3OCC4)ncc2n1", "delta_h_relative_to_the_lowest_isomer_listed_kj_per_mol": 0.0}
{"isomer": "CN(C)c1ncncc1CO[C@H]1NCCc2ccccc21", "delta_h_relative_to_the_lowest_isomer_listed_kj_per_mol": 44.8}
{"isomer": "CN(c1ccccc1)[C@H](C=O)NC[C@@H]1CCc2[nH]cnc21", "delta_h_relative_to_the_lowest_isomer_listed_kj_per_mol": 88.9}
{"isomer": "C#C[C@]12[C@H](CN)C[C@H]1CC[C@@H]2C(=O)c1ccc(NN)nc1", "delta_h_relative_to_the_lowest_isomer_listed_kj_per_mol": 279.9}